Calculated positions (Å), relaxed molecules. Atoms in no particular order

atom,x (Å),y (Å),z (Å)
H1,-1.070,-1.493,1.019
H2,-2.073,-0.652,-1.332
C3,-0.286,-0.776,0.830
C4,1.659,0.420,1.234
C5,-0.250,0.008,-0.293
S6,1.132,1.041,-0.278
C7,0.811,-0.537,1.704
H8,0.960,-1.055,2.638
O9,-1.082,1.456,-3.386
C10,-1.222,0.010,-1.376
C11,-1.144,0.780,-2.445
H12,2.561,0.797,1.683

Bonds of each atom but hydrogen, with their lengths:
C3: H1 1.079, C5 1.370, C7 1.423
C4: S6 1.717, C7 1.362, H12 1.076
C5: C3 1.370, S6 1.725, C10 1.455
S6: C4 1.717, C5 1.725
C7: C3 1.423, C4 1.362, H8 1.078
O9: C11 1.160
C10: H2 1.079, C5 1.455, C11 1.320
C11: O9 1.160, C10 1.320

Double bonds: O9=C11, C10=C11
Aromatic bonds: C3:C5, C3:C7, C4:S6, C4:C7, C5:S6

SMILES: O=C=Cc1cccs1

Atoms in the order of the SMILES: O9, C11, C10, C5, C3, C7, C4, S6

---

atom,x (Å),y (Å),z (Å)
H1,1.067,-2.194,-0.250
C2,0.612,0.416,0.415
H3,0.015,0.155,-2.969
H4,1.650,0.740,0.282
C5,0.172,-0.312,-0.858
H6,-1.532,-1.355,-1.671
H7,0.852,-2.030,-1.993
H8,-0.876,0.067,4.365
H9,1.296,1.038,-2.133
H10,0.703,-1.180,2.195
H11,2.149,-1.151,-1.177
H12,0.231,2.542,1.064
S13,-1.228,1.164,3.685
C14,0.370,-0.250,1.758
C15,-0.387,0.761,2.216
H16,-1.360,-1.537,0.077
H17,-0.393,1.505,-1.908
C18,-1.258,-0.836,-0.751
C19,0.278,0.654,-2.035
H20,-1.976,-0.030,-0.600
C21,1.116,-1.491,-1.082
H22,-1.218,1.736,0.419
C23,-0.281,1.586,0.952

Bonds of each atom but hydrogen, with their lengths:
C2: H4 1.095, C5 1.531, C14 1.518, C23 1.567
C5: C2 1.531, C18 1.527, C19 1.526, C21 1.527
S13: H8 1.338, C15 1.740
C14: C2 1.518, H10 1.080, C15 1.343
C15: S13 1.740, C14 1.343, C23 1.513
C18: C5 1.527, H6 1.091, H16 1.090, H20 1.090
C19: H3 1.091, C5 1.526, H9 1.092, H17 1.091
C21: H1 1.090, C5 1.527, H7 1.091, H11 1.092
C23: C2 1.567, H12 1.090, C15 1.513, H22 1.088

Double bond: C14=C15

SMILES: CC(C)(C)[C@@H]1C=C(S)C1

Atoms in the order of the SMILES: C21, C5, C19, C18, C2, C14, C15, S13, C23

---

atom,x (Å),y (Å),z (Å)
H1,1.604,-0.971,0.940
C2,-0.267,0.344,-0.756
C3,0.016,-1.066,-0.525
H4,-1.059,2.687,2.280
C5,0.700,1.372,-0.238
O6,-1.542,2.012,-1.507
O7,1.091,1.407,2.132
H8,-1.341,2.655,0.562
S9,-0.878,-2.313,-1.307
N10,-0.736,2.496,1.349
H11,0.647,2.256,-0.870
C12,0.958,-3.003,0.341
C13,0.386,1.750,1.204
C14,0.017,-3.527,-0.501
N15,-1.355,0.621,-1.382
C16,0.961,-1.585,0.327
H17,-2.333,2.057,-2.050
H18,-0.195,-4.566,-0.690
H19,1.619,-3.603,0.946
H20,1.709,0.972,-0.255

Bonds of each atom but hydrogen, with their lengths:
C2: C3 1.457, C5 1.503, N15 1.285
C3: C2 1.457, S9 1.722, C16 1.374
C5: C2 1.503, H11 1.088, C13 1.523, H20 1.086
O6: N15 1.409, H17 0.960
O7: C13 1.215
S9: C3 1.722, C14 1.710
N10: H4 1.004, H8 1.005, C13 1.355
C12: C14 1.367, C16 1.418, H19 1.078
C13: C5 1.523, O7 1.215, N10 1.355
C14: S9 1.710, C12 1.367, H18 1.077
N15: C2 1.285, O6 1.409
C16: H1 1.080, C3 1.374, C12 1.418

Double bonds: C2=N15, O7=C13
Aromatic bonds: C3:S9, C3:C16, S9:C14, C12:C14, C12:C16

C2=N15 E: C3 and O6 on opposite sides

SMILES: NC(=O)C/C(=N\O)c1cccs1

Atoms in the order of the SMILES: N10, C13, O7, C5, C2, N15, O6, C3, C16, C12, C14, S9

---

atom,x (Å),y (Å),z (Å)
C1,-1.258,2.303,-1.386
H2,-0.436,-0.856,1.953
H3,-0.650,-2.269,-0.605
N4,1.804,-0.486,0.986
H5,-1.265,2.324,-2.474
O6,2.912,-0.530,0.479
H7,-2.239,2.608,-1.030
C8,-0.311,-1.439,-0.001
C9,0.947,-1.668,0.765
H10,-0.523,3.023,-1.033
C11,-0.927,0.968,-0.903
H12,1.549,-2.554,0.653
O13,1.352,0.438,1.643
C14,-0.642,-0.130,-0.492
N15,-0.312,-1.731,1.447

Bonds of each atom but hydrogen, with their lengths:
C1: H5 1.088, H7 1.087, H10 1.088, C11 1.458
N4: O6 1.219, C9 1.477, O13 1.221
O6: N4 1.219
C8: H3 1.081, C9 1.491, C14 1.437, N15 1.477
C9: N4 1.477, C8 1.491, H12 1.077, N15 1.433
C11: C1 1.458, C14 1.207
O13: N4 1.221
C14: C8 1.437, C11 1.207
N15: H2 1.018, C8 1.477, C9 1.433

Double bond: N4=O6
Triple bond: C11#C14

SMILES: CC#C[C@@H]1N[C@@H]1[N+](=O)[O-]

Atoms in the order of the SMILES: C1, C11, C14, C8, N15, C9, N4, O6, O13

---

atom,x (Å),y (Å),z (Å)
N1,0.420,1.617,0.473
H2,1.091,1.525,2.438
O3,1.594,0.526,-1.336
H4,-2.248,-2.397,1.667
H5,0.887,-1.753,-1.506
H6,-1.343,-0.286,0.027
Si7,-2.503,-2.773,0.262
H8,-0.235,1.472,-1.453
C9,0.339,0.857,-0.750
H10,-3.085,-4.119,0.182
H11,2.013,2.948,-0.027
H12,1.959,1.318,-1.734
C13,-0.417,-0.415,-0.524
H14,0.845,3.537,1.159
C15,-0.842,-2.831,-0.708
H16,2.220,0.804,1.274
C17,0.949,2.950,0.248
H18,0.727,-0.044,1.713
C19,1.162,0.936,1.526
H20,0.381,3.443,-0.541
C21,-0.036,-1.620,-0.957
H22,-3.423,-1.776,-0.322
O23,-0.459,-3.919,-1.113

Bonds of each atom but hydrogen, with their lengths:
N1: C9 1.442, C17 1.452, C19 1.457
O3: C9 1.424, H12 0.959
Si7: H4 1.477, H10 1.469, C15 1.924, H22 1.477
C9: N1 1.442, O3 1.424, H8 1.096, C13 1.497
C13: H6 1.085, C9 1.497, C21 1.336
C15: Si7 1.924, C21 1.476, O23 1.222
C17: N1 1.452, H11 1.099, H14 1.089, H20 1.090
C19: N1 1.457, H2 1.088, H16 1.096, H18 1.088
C21: H5 1.082, C13 1.336, C15 1.476
O23: C15 1.222

Double bonds: C13=C21, C15=O23

C9 [C@@H]: H8, O3, C13 clockwise seen from N1
C13=C21 E: C9 and C15 on opposite sides

SMILES: CN(C)[C@@H](O)/C=C/C(=O)[SiH3]

Atoms in the order of the SMILES: C17, N1, C19, C9, O3, C13, C21, C15, O23, Si7

---

atom,x (Å),y (Å),z (Å)
C1,0.018,-0.423,-0.095
C2,1.024,1.705,-1.209
N3,-4.044,-2.387,2.834
S4,0.990,2.182,-2.944
N5,2.381,0.429,-0.273
O6,3.260,2.614,-0.450
C7,-2.086,-1.441,1.421
C8,-1.004,-1.149,-0.705
C9,-1.064,-0.721,2.042
H10,3.123,-0.198,-0.007
C11,2.428,1.762,-0.585
H12,1.218,-0.394,-1.872
H13,-0.976,-1.318,-1.774
H14,-1.094,-0.562,3.110
C15,-0.019,-0.215,1.283
H16,1.785,3.247,-2.781
C17,-2.056,-1.656,0.042
C18,1.105,0.167,-0.943
H19,0.254,2.204,-0.625
H20,-2.849,-2.217,-0.429
C21,-3.168,-1.965,2.203
H22,0.777,0.339,1.761

Bonds of each atom but hydrogen, with their lengths:
C1: C8 1.394, C15 1.394, C18 1.500
C2: S4 1.800, C11 1.537, C18 1.563, H19 1.088
N3: C21 1.159
S4: C2 1.800, H16 1.339
N5: H10 1.007, C11 1.370, C18 1.465
O6: C11 1.198
C7: C9 1.396, C17 1.396, C21 1.434
C8: C1 1.394, H13 1.083, C17 1.386
C9: C7 1.396, H14 1.080, C15 1.387
C11: C2 1.537, N5 1.370, O6 1.198
C15: C1 1.394, C9 1.387, H22 1.081
C17: C7 1.396, C8 1.386, H20 1.080
C18: C1 1.500, C2 1.563, N5 1.465, H12 1.091
C21: N3 1.159, C7 1.434

Double bond: O6=C11
Triple bond: N3#C21
Aromatic bonds: C1:C8, C1:C15, C7:C9, C7:C17, C8:C17, C9:C15

SMILES: N#Cc1ccc([C@@H]2NC(=O)[C@H]2S)cc1

Atoms in the order of the SMILES: N3, C21, C7, C9, C15, C1, C18, N5, C11, O6, C2, S4, C8, C17